## Electron affinities of radicals, computed (isolated molecules, 298.15 K, ±2 kJ/mol)

| radical | anion | electron affinity (kJ/mol) |
| --- | --- | --- |
| C=CCNS(=O)(=O)c1cccc([O])c1 | C=CCNS(=O)(=O)c1cccc([O-])c1 | 287 |
| C=CC[N]S(=O)(=O)c1cccc(O)c1 | C=CC[N-]S(=O)(=O)c1cccc(O)c1 | 324 |